Computed reaction thermochemistry (gas phase, 298.15 K, from a machine-learned potential, ±3 kJ/mol)

reaction: ΔH (kJ/mol)
CN(C)c1ccc(C(F)(F)F)nn1 + C ⇌ Cc1ccc(N(C)C)nn1 + FC(F)F: 11
CN(C)c1ccc(C(F)(F)F)nn1 + ClCl ⇌ CN(C)c1cc(Cl)c(C(F)(F)F)nn1 + Cl: -108
CN(C)c1ccc(C(F)(F)F)nn1 + O[N+](=O)[O-] ⇌ CN(C)c1nnc(C(F)(F)F)cc1[N+](=O)[O-] + O: -88
CN(C)c1ccc(C(F)(F)F)nn1 + ClCl ⇌ CN(CCl)c1ccc(C(F)(F)F)nn1 + Cl: -132
C=Cc1cc(S(C)(=O)=O)on1 + Cl ⇌ CC(Cl)c1cc(S(C)(=O)=O)on1: -56
C=Cc1cc(S(C)(=O)=O)on1 + O ⇌ CS(=O)(=O)c1cc(CCO)no1: -33
C=Cc1cc(S(C)(=O)=O)on1 + C=CC=C ⇌ CS(=O)(=O)c1cc(C2CC=CCC2)no1: -162
C=Cc1cc(S(C)(=O)=O)on1 + ClCl ⇌ C=Cc1cc(S(=O)(=O)CCl)on1 + Cl: -93
C=COC(C=C)c1ccc(N)cc1 + C ⇌ C=CC + C=COCc1ccc(N)cc1: 20
C=COC(C=C)c1ccc(N)cc1 + C=CC=C ⇌ C=COC(c1ccc(N)cc1)C1CC=CCC1: -174
C=COC(C=C)c1ccc(N)cc1 + O[N+](=O)[O-] ⇌ C=COC(C=C)c1ccc(N)cc1[N+](=O)[O-] + O: -115
C=COC(C=C)c1ccc(N)cc1 + C=CC=C ⇌ C=CC(OC1CC=CCC1)c1ccc(N)cc1: -161
NCCS(=O)(=O)NCC(=O)O + C ⇌ CC(=O)O + CNS(=O)(=O)CCN: 20
NCCS(=O)(=O)NCC(=O)O + CN ⇌ CNC(=O)CNS(=O)(=O)CCN + O: -21
NCCS(=O)(=O)NCC(=O)O + ClCl ⇌ NCC(Cl)S(=O)(=O)NCC(=O)O + Cl: -96
NCCS(=O)(=O)NCC(=O)O + C ⇌ CCN + CS(=O)(=O)NCC(=O)O: 29
C=CCc1ccncc1 + C ⇌ C=C + CCc1ccncc1: 20
C=CCc1ccncc1 + BrBr ⇌ BrCC(Br)Cc1ccncc1: -126
C=CCc1ccncc1 + ClCl ⇌ C=CCc1ccncc1Cl + Cl: -122
C=CCc1ccncc1 + Cl ⇌ ClCCCc1ccncc1: -66
CC#Cc1cc(S(C)(=O)=O)no1 + ClCl ⇌ CS(=O)(=O)c1cc(C#CCCl)on1 + Cl: -93
CC#Cc1cc(S(C)(=O)=O)no1 + [H][H] ⇌ CC=Cc1cc(S(C)(=O)=O)no1: -179
CC#Cc1cc(S(C)(=O)=O)no1 + ClCl ⇌ CC#Cc1onc(S(C)(=O)=O)c1Cl + Cl: -95
CC#Cc1cc(S(C)(=O)=O)no1 + O[N+](=O)[O-] ⇌ CC#Cc1onc(S(C)(=O)=O)c1[N+](=O)[O-] + O: -76
CN(CCO)C(=O)CCO ⇌ C=CN(C)C(=O)CCO + O: 24
CN(CCO)C(=O)CCO + C ⇌ CCC(=O)N(C)CCO + CO: 39
CN(CCO)C(=O)CCO + ClCl ⇌ CN(CCO)C(=O)C(Cl)CO + Cl: -110
CN(CCO)C(=O)CCO + O ⇌ CNCCO + O=C(O)CCO: 27
NC(=O)COCBr + N ⇌ NCOCC(N)=O + Br: 1
NC(=O)COCBr + C ⇌ CCOCBr + NC=O: 29
NC(=O)COCBr + O ⇌ N + O=C(O)COCBr: 13
NC(=O)COCBr + Cl ⇌ NC(=O)COCCl + Br: 7